**Enthalpies of isomers (calculated, isolated molecules, 298.15 K)**

C5H11BO3 (±0.018 eV):

isomer: relative enthalpy (eV)
CC(=O)CCCB(O)O: 0.000
OB(O)[C@@H]1CCCCO1: 0.640
C/C(=C\CCO)B(O)O: 0.853
COC/C=C(/C)B(O)O: 1.169
COC/C=C\CB(O)O: 1.186
OB(O)CCC[C@@H]1CO1: 1.249
COC[C@@H]1C[C@@H]1B(O)O: 1.465
COC(=O)CBCCO: 3.744

C13H15ClO2 (±0.011 eV):

C=C(CO/C=C\CCO)c1ccc(Cl)cc1: 0.000
C=C(CO/C=C/CCO)c1ccc(Cl)cc1: 0.009

C7H8F4O (±0.02 eV):

O=C1CC[C@@H](F)C[C@@H]1C(F)(F)F: 0.000
O=C1CC[C@@H](C(F)(F)F)C[C@@H]1F: 0.035
FC/C=C(\OC(F)(F)F)C1CC1: 1.880
C=C(CF)CO/C=C/C(F)(F)F: 1.886
C=C(CO/C=C/CF)C(F)(F)F: 1.957
C=C[C@@H](O/C=C/CF)C(F)(F)F: 2.014